**Computed reaction energies (gas phase, 298.15 K, ±2 kJ/mol)**

{"reaction": "CN(C)COC(=N)CS + C (methane) → CCS + CN(C)COC=N", "type": "exchange of groups with methane", "reaction_enthalpy_kj_per_mol": 33}
{"reaction": "COC(=N)CB(O)O + ClCl (chlorine) → COC(=N)C(Cl)B(O)O + Cl (hydrogen chloride)", "type": "chlorination of a saturated carbon", "reaction_enthalpy_kj_per_mol": -106}
{"reaction": "COC(=N)CBr + Cl (hydrogen chloride) → COC(=N)CCl + Br (hydrogen bromide)", "type": "exchange of bromine for chlorine", "reaction_enthalpy_kj_per_mol": 8}
{"reaction": "COC(=N)CC(=O)O → COC(C)=N + O=C=O (carbon dioxide)", "type": "loss of carbon dioxide", "reaction_enthalpy_kj_per_mol": -37}
{"reaction": "COC(=N)CC(C)=O + ClCl (chlorine) → COC(=N)C(Cl)C(C)=O + Cl (hydrogen chloride)", "type": "chlorination of a saturated carbon", "reaction_enthalpy_kj_per_mol": -110}
{"reaction": "COC(=N)CC(C)C + C (methane) → CC (ethane) + CCCC(=N)OC", "type": "exchange of groups with methane", "reaction_enthalpy_kj_per_mol": 19}
{"reaction": "COC(=N)CC1CCC1 + ClCl (chlorine) → COC(=N)CC1CCC1Cl + Cl (hydrogen chloride)", "type": "chlorination of a saturated carbon", "reaction_enthalpy_kj_per_mol": -139}
{"reaction": "COC(=N)CC1CO1 + C (methane) → CC1CO1 (methyloxirane) + COC(C)=N", "type": "exchange of groups with methane", "reaction_enthalpy_kj_per_mol": 7}
{"reaction": "COC(=N)CCC#N + C (methane) → CC#N (acetonitrile) + CCC(=N)OC", "type": "exchange of groups with methane", "reaction_enthalpy_kj_per_mol": 4}
{"reaction": "COC(=N)CCO + ClCl (chlorine) → N=C(CCO)OCCl + Cl (hydrogen chloride)", "type": "chlorination of a saturated carbon", "reaction_enthalpy_kj_per_mol": -120}
{"reaction": "COC(=N)CF + ClCl (chlorine) → COC(=N)C(F)Cl + Cl (hydrogen chloride)", "type": "chlorination of a saturated carbon", "reaction_enthalpy_kj_per_mol": -114}
{"reaction": "COC(=N)CN + ClCl (chlorine) → N=C(CN)OCCl + Cl (hydrogen chloride)", "type": "chlorination of a saturated carbon", "reaction_enthalpy_kj_per_mol": -117}